# Conformers (calculated, isolated molecules, atoms numbered as in the SMILES, hydrogens last, from a machine-learned potential, ±0.1 kcal/mol)

## O=S(=O)(N/C=C/c1nnc(CCO)o1)[C@]12CCCC[C@@H]1SCCC2

conformer	shape	relative energy (kcal/mol)
1	O1-S2-N4-C5 156°; S2-N4-C5-C6 174°; C5-C6-C7-N8 179°; N9-C10-C11-C12 -10°; C10-C11-C12-O13 62°; S2 on C15 axial; C24 on C15 equatorial; S21 on C20 equatorial; S2 on C15 axial; C16 on C15 equatorial; C19 on C20 equatorial; hydrogen bond O13-H···N9 2.15 Å	0.00
2	O1-S2-N4-C5 -16°; S2-N4-C5-C6 -171°; C5-C6-C7-N8 -179°; N9-C10-C11-C12 12°; C10-C11-C12-O13 -63°; hydrogen bond O13-H···N9 2.15 Å	0.73
3	O1-S2-N4-C5 -13°; S2-N4-C5-C6 -171°; C5-C6-C7-N8 -179°; N9-C10-C11-C12 -2°; C10-C11-C12-O13 178°; S2 on C15 axial; C24 on C15 equatorial; S21 on C20 equatorial; S2 on C15 axial; C16 on C15 equatorial; C19 on C20 equatorial	1.70
4	O1-S2-N4-C5 -14°; S2-N4-C5-C6 -171°; C5-C6-C7-N8 -177°; N9-C10-C11-C12 94°; C10-C11-C12-O13 59°; S2 on C15 axial; C24 on C15 equatorial; S21 on C20 equatorial; S2 on C15 axial; C16 on C15 equatorial; C19 on C20 equatorial	1.74
5	O1-S2-N4-C5 -15°; S2-N4-C5-C6 -173°; C5-C6-C7-N8 -5°; N9-C10-C11-C12 -118°; C10-C11-C12-O13 53°; S2 on C15 axial; C24 on C15 equatorial; S21 on C20 equatorial; S2 on C15 axial; C16 on C15 equatorial; C19 on C20 equatorial	2.43

## O=S(=O)(N/C=C\c1nnc(CCO)o1)[C@]12CCCC[C@H]1SCCC2

conformer	shape	relative energy (kcal/mol)
1	O1-S2-N4-C5 -18°; S2-N4-C5-C6 -168°; C5-C6-C7-N8 0°; N9-C10-C11-C12 -6°; C10-C11-C12-O13 62°; hydrogen bond N4-H···N8 1.97 Å; hydrogen bond O13-H···N9 2.19 Å	0.00
2	O1-S2-N4-C5 153°; S2-N4-C5-C6 170°; C5-C6-C7-N8 -1°; N9-C10-C11-C12 120°; C10-C11-C12-O13 73°; S2 on C15 equatorial; C24 on C15 axial; S21 on C20 equatorial; S2 on C15 axial; C16 on C15 equatorial; C19 on C20 axial; hydrogen bond N4-H···N8 1.98 Å	2.25
3	O1-S2-N4-C5 152°; S2-N4-C5-C6 165°; C5-C6-C7-N8 -1°; N9-C10-C11-C12 52°; C10-C11-C12-O13 66°; S2 on C15 equatorial; C24 on C15 axial; S21 on C20 equatorial; S2 on C15 axial; C16 on C15 equatorial; C19 on C20 axial; hydrogen bond N4-H···N8 1.98 Å	3.66
4	O1-S2-N4-C5 -16°; S2-N4-C5-C6 -172°; C5-C6-C7-N8 1°; N9-C10-C11-C12 -111°; C10-C11-C12-O13 178°; hydrogen bond N4-H···N8 1.97 Å	4.78
5	O1-S2-N4-C5 150°; S2-N4-C5-C6 171°; C5-C6-C7-N8 -1°; N9-C10-C11-C12 107°; C10-C11-C12-O13 178°; hydrogen bond N4-H···N8 1.98 Å	6.21

## O=S(=O)(N/C=C\c1nnc(CCO)o1)[C@]12CCCC[C@@H]1SCCC2

conformer	shape	relative energy (kcal/mol)
1	O1-S2-N4-C5 -139°; S2-N4-C5-C6 -172°; C5-C6-C7-N8 2°; N9-C10-C11-C12 10°; C10-C11-C12-O13 -63°; S2 on C15 axial; C24 on C15 equatorial; S21 on C20 equatorial; S2 on C15 axial; C16 on C15 equatorial; C19 on C20 equatorial; hydrogen bond N4-H···N8 2.06 Å; hydrogen bond O13-H···N9 2.17 Å	0.00
2	O1-S2-N4-C5 159°; S2-N4-C5-C6 163°; C5-C6-C7-N8 1°; N9-C10-C11-C12 9°; C10-C11-C12-O13 -62°; S2 on C15 axial; C24 on C15 equatorial; S21 on C20 equatorial; S2 on C15 axial; C16 on C15 equatorial; C19 on C20 equatorial; hydrogen bond N4-H···N8 1.98 Å; hydrogen bond O13-H···N9 2.18 Å	1.71
3	O1-S2-N4-C5 27°; S2-N4-C5-C6 165°; C5-C6-C7-N8 -1°; N9-C10-C11-C12 -131°; C10-C11-C12-O13 60°; S2 on C15 axial; C24 on C15 equatorial; S21 on C20 equatorial; S2 on C15 axial; C16 on C15 equatorial; C19 on C20 equatorial; hydrogen bond N4-H···N8 1.97 Å	4.86
4	O1-S2-N4-C5 -150°; S2-N4-C5-C6 -172°; C5-C6-C7-N8 1°; N9-C10-C11-C12 -86°; C10-C11-C12-O13 -57°; S2 on C15 axial; C24 on C15 equatorial; S21 on C20 equatorial; S2 on C15 axial; C16 on C15 equatorial; C19 on C20 equatorial; hydrogen bond N4-H···N8 1.97 Å	5.12
5	O1-S2-N4-C5 29°; S2-N4-C5-C6 164°; C5-C6-C7-N8 -1°; N9-C10-C11-C12 -86°; C10-C11-C12-O13 -57°; S2 on C15 axial; C24 on C15 equatorial; S21 on C20 equatorial; S2 on C15 axial; C16 on C15 equatorial; C19 on C20 equatorial; hydrogen bond N4-H···N8 1.96 Å	5.23